## Enthalpies of isomers (computed, gas phase, 298.15 K)

### C18H28NO3PS (±1.4 kJ/mol)

| isomer | relative enthalpy (kJ/mol) |
| --- | --- |
| COCSC#CCC(=O)[C@]1(P(C)C)C[C@]2(C(C)=O)CCC[C@@H]2[C@H]1N | 0.0 |
| COCSC#CCC(=O)[C@]1(P(C)C)C[C@@]2(C(C)=O)CCC[C@H]2[C@H]1N | 15.9 |
| COCSC#CCC(=O)[C@]1(P(C)C)C[C@]2(C(C)=O)CCC[C@H]2[C@H]1N | 51.3 |
| COCSC#CCC(=O)[C@]1(P(C)C)C[C@]2(C(C)=O)CCC[C@H]2[C@@H]1N | 51.6 |

### C6H10O3S (±0.8 kJ/mol)

| isomer | relative enthalpy (kJ/mol) |
| --- | --- |
| CC(=O)O[C@H]1C[C@H](S)CO1 | 0.0 |
| CC(=O)O[C@H]1C[C@@H](S)CO1 | 1.2 |

### C3H8BFO2 (±1.4 kJ/mol)

| isomer | relative enthalpy (kJ/mol) |
| --- | --- |
| CC[C@H](F)B(O)O | 0.0 |
| OB(O)CCCF | 0.3 |

### C12H14F3NO2S (±1.2 kJ/mol)

| isomer | relative enthalpy (kJ/mol) |
| --- | --- |
| CS/C(=C\c1cc(CO)ncc1CCO)C(F)(F)F | 0.0 |
| CS/C(=C/c1cc(CO)ncc1CCO)C(F)(F)F | 16.8 |

### C12H16BrN3O2S (±1.2 kJ/mol)

| isomer | relative enthalpy (kJ/mol) |
| --- | --- |
| O=S(=O)(Nc1ccccc1)[C@H]1NN[C@]2(Br)CCC[C@H]12 | 0.0 |
| O=S(=O)(Nc1ccccc1)[C@H]1NN[C@@]2(Br)CCC[C@@H]12 | 5.4 |
| O=S(=O)(Nc1ccccc1)[C@H]1NN[C@@]2(Br)CCC[C@H]12 | 37.3 |
| O=S(=O)(Nc1ccccc1)[C@H]1NN[C@]2(Br)CCC[C@@H]12 | 66.0 |

### C5H9NO3S (±1.9 kJ/mol)

| isomer | relative enthalpy (kJ/mol) |
| --- | --- |
| COC(=O)CN(C=O)CS | 0.0 |
| CSCOC(=O)NCC=O | 9.8 |
| CS[C@H](N)C(=O)OCC=O | 43.1 |

### C9H11NO2 (±0.9 kJ/mol)

| isomer | relative enthalpy (kJ/mol) |
| --- | --- |
| C#CCC(=O)/C=C/CNC(C)=O | 0.0 |
| C#CCC(=O)/C=C\CNC(C)=O | 1.0 |

### C13H13FO3 (±1.1 kJ/mol)

| isomer | relative enthalpy (kJ/mol) |
| --- | --- |
| C=C(CO/C=C\c1ccc(F)cc1)C(=O)OC | 0.0 |
| C=C(CO/C=C/c1ccc(F)cc1)C(=O)OC | 1.5 |